Isomers of C8H8O4, calculated (isolated molecules, 298.15 K, from a machine-learned potential, ±0.9 kJ/mol)

{"isomer": "O=C(O)C[C@H]1O[C@H]1c1ccco1", "delta_h_relative_to_the_lowest_isomer_listed_kj_per_mol": 0}
{"isomer": "O=C(O)C[C@H]1O[C@@H]1c1ccco1", "delta_h_relative_to_the_lowest_isomer_listed_kj_per_mol": 1}